Conformers, computed (gas phase, atoms numbered as in the SMILES, hydrogens last, ±0.4 kJ/mol)

**CC[C@@](N)(O)Cc1ccc(OC)cc1**

conformer  shape                                                                                       energy above the lowest (kJ/mol)
1          C1-C2-C3-N4 -57°; C2-C3-N4-H20 63°; C2-C3-O5-H22 64°; C2-C3-C6-C7 -64°; C3-C6-C7-C8 94°     0.00
2          C1-C2-C3-N4 -61°; C2-C3-N4-H20 -166°; C2-C3-O5-H22 -83°; C2-C3-C6-C7 171°; C3-C6-C7-C8 76°  2.41
3          C1-C2-C3-N4 -63°; C2-C3-N4-H20 59°; C2-C3-O5-H22 -68°; C2-C3-C6-C7 173°; C3-C6-C7-C8 80°    3.30
4          C1-C2-C3-N4 178°; C2-C3-N4-H20 54°; C2-C3-O5-H22 -67°; C2-C3-C6-C7 171°; C3-C6-C7-C8 80°    3.52
5          C1-C2-C3-N4 -60°; C2-C3-N4-H20 -176°; C2-C3-O5-H22 -73°; C2-C3-C6-C7 64°; C3-C6-C7-C8 90°   4.11

**CP(C)CC#COC(F)(F)F**

conformer  shape                                energy above the lowest (kJ/mol)
1          C1-P2-C4-C5 -51°; C6-O7-C8-F9 -180°  0.00
2          C1-P2-C4-C5 -52°; C6-O7-C8-F9 -61°   1.22
3          C1-P2-C4-C5 51°; C6-O7-C8-F9 60°     1.67
4          C1-P2-C4-C5 -50°; C6-O7-C8-F9 61°    1.92
5          C1-P2-C4-C5 69°; C6-O7-C8-F9 180°    4.93

**CC(=O)C/C=C/N(C)C[C@@H]1CO1**

conformer  shape                                                                                        energy above the lowest (kJ/mol)
1          C1-C2-C4-C5 -78°; C2-C4-C5-C6 113°; C5-C6-N7-C8 -6°; C6-N7-C9-C10 78°; N7-C9-C10-C11 151°    0.00
2          C1-C2-C4-C5 75°; C2-C4-C5-C6 -119°; C5-C6-N7-C8 -8°; C6-N7-C9-C10 77°; N7-C9-C10-C11 150°    1.15
3          C1-C2-C4-C5 65°; C2-C4-C5-C6 98°; C5-C6-N7-C8 -7°; C6-N7-C9-C10 77°; N7-C9-C10-C11 149°      1.98
4          C1-C2-C4-C5 -168°; C2-C4-C5-C6 128°; C5-C6-N7-C8 152°; C6-N7-C9-C10 73°; N7-C9-C10-C11 151°  2.76
5          C1-C2-C4-C5 84°; C2-C4-C5-C6 -111°; C5-C6-N7-C8 152°; C6-N7-C9-C10 76°; N7-C9-C10-C11 151°   2.77

**CC(=O)C/C=C\N(C)C[C@@H]1CO1**

conformer  shape                                                                                       energy above the lowest (kJ/mol)
1          C1-C2-C4-C5 68°; C2-C4-C5-C6 80°; C5-C6-N7-C8 161°; C6-N7-C9-C10 75°; N7-C9-C10-C11 152°    0.00
2          C1-C2-C4-C5 -61°; C2-C4-C5-C6 -90°; C5-C6-N7-C8 175°; C6-N7-C9-C10 73°; N7-C9-C10-C11 152°  2.50
3          C1-C2-C4-C5 75°; C2-C4-C5-C6 -99°; C5-C6-N7-C8 -17°; C6-N7-C9-C10 80°; N7-C9-C10-C11 151°   4.97
4          C1-C2-C4-C5 50°; C2-C4-C5-C6 45°; C5-C6-N7-C8 -165°; C6-N7-C9-C10 63°; N7-C9-C10-C11 -96°   9.16

**O/N=C/c1cc(Cl)nnc1/C=N/O**

conformer  shape                                                                             energy above the lowest (kJ/mol)
1          H14-O1-N2-C3 178°; N2-C3-C4-C5 -20°; N9-C10-C11-N12 170°; C11-N12-O13-H18 179°    0.00
2          H14-O1-N2-C3 -179°; N2-C3-C4-C5 18°; N9-C10-C11-N12 35°; C11-N12-O13-H18 180°     18.54
3          H14-O1-N2-C3 -178°; N2-C3-C4-C5 -166°; N9-C10-C11-N12 38°; C11-N12-O13-H18 -179°  20.34